## Enthalpies of homolysis of CC(C)c1cc2cccc(N(C)C)c2[nH]1, calculated (gas phase, 298.15 K, ±3 kJ/mol)

bond: radicals formed; enthalpy of homolysis (kJ/mol)
C-N: C[N]c1cccc2cc(C(C)C)[nH]c12 + [CH3]; 269.6
C-C: [CH3] + C[CH]c1cc2cccc(N(C)C)c2[nH]1; 310.2
C-H: C[C](C)c1cc2cccc(N(C)C)c2[nH]1 + [H]; 348.7
N-H: CC(C)C1=Cc2cccc(N(C)C)c2[N]1 + [H]; 367.3
C-H: [CH2]N(C)c1cccc2cc(C(C)C)[nH]c12 + [H]; 378.6
C-N: CC(C)c1cc2ccc[c]c2[nH]1 + C[N]C; 397.6
C-H: [CH2]C(C)c1cc2cccc(N(C)C)c2[nH]1 + [H]; 424.4
C-C: C[CH]C + CN(C)c1cccc2c[c][nH]c12; 454.6
C-H: CC(C)c1cc2c[c]cc(N(C)C)c2[nH]1 + [H]; 470.7
C-H: CC(C)c1cc2cc[c]c(N(C)C)c2[nH]1 + [H]; 471.6
C-H: CC(C)c1cc2[c]ccc(N(C)C)c2[nH]1 + [H]; 474.7
C-H: CC(C)c1[c]c2cccc(N(C)C)c2[nH]1 + [H]; 500.3